Conformers (calculated, gas phase, atoms numbered as in the SMILES, hydrogens last, machine-learned potential, ±0.4 kJ/mol)

COc1ccc(OC(C)=O)nc1

conformer	shape	energy above the lowest (kJ/mol)
1	C1-O2-C3-C4 179°; C5-C6-O7-C8 -74°; C6-O7-C8-C9 -178°	0.00
2	C1-O2-C3-C4 -180°; C5-C6-O7-C8 -133°; C6-O7-C8-C9 18°	11.50
3	C1-O2-C3-C4 2°; C5-C6-O7-C8 129°; C6-O7-C8-C9 -14°	12.76

O=C(O)[C@H]1C[C@H](C(F)F)Cc2[nH]nnc21

conformer	shape	energy above the lowest (kJ/mol)
1	O1-C2-O3-H16 -173°; O1-C2-C4-C5 12°; C5-C6-C7-F8 -62°; hydrogen bond O3-H···N14 2.07 Å	0.00
2	O1-C2-O3-H16 -173°; O1-C2-C4-C5 26°; C5-C6-C7-F8 169°; hydrogen bond O3-H···N14 1.87 Å	7.36
3	O1-C2-O3-H16 0°; O1-C2-C4-C5 -85°; C5-C6-C7-F8 63°	8.96
4	O1-C2-O3-H16 2°; O1-C2-C4-C5 86°; C5-C6-C7-F8 180°	10.43

O=C(O)[C@H]1C[C@@H](C(F)F)Cc2[nH]nnc21

conformer	shape	energy above the lowest (kJ/mol)
1	O1-C2-O3-H16 -174°; O1-C2-C4-C5 27°; C5-C6-C7-F8 63°; hydrogen bond O3-H···N14 1.87 Å	0.00
2	O1-C2-O3-H16 -173°; O1-C2-C4-C5 26°; C5-C6-C7-F8 -61°; hydrogen bond O3-H···N14 1.88 Å	5.20
3	O1-C2-O3-H16 -3°; O1-C2-C4-C5 -39°; C5-C6-C7-F8 178°	8.29
4	O1-C2-O3-H16 1°; O1-C2-C4-C5 -100°; C5-C6-C7-F8 -51°	9.28
5	O1-C2-O3-H16 2°; O1-C2-C4-C5 107°; C5-C6-C7-F8 180°	9.49

CC(C)c1cccc(/C=C/S(C)(=O)=O)c1

conformer	shape	energy above the lowest (kJ/mol)
1	C1-C2-C4-C5 -121°; C7-C8-C9-C10 -5°; C9-C10-S11-C12 112°	0.00
2	C1-C2-C4-C5 -60°; C7-C8-C9-C10 -172°; C9-C10-S11-C12 -112°	0.02
3	C1-C2-C4-C5 63°; C7-C8-C9-C10 8°; C9-C10-S11-C12 -112°	0.19
4	C1-C2-C4-C5 112°; C7-C8-C9-C10 169°; C9-C10-S11-C12 111°	0.35